## Heats of reaction (computed, gas phase, 298.15 K, ±1 kcal/mol)

reaction: type | ΔH (kcal/mol) | Gibbs energy of reaction (kcal/mol) | log10 K
Nc1ccc2cc(-c3ccccc3)oc2c1 + nitric acid, O[N+](=O)[O-] ⇌ Nc1ccc2cc(-c3ccccc3)oc2c1[N+](=O)[O-] + water, O: nitration of the aromatic ring with nitric acid | -28.4 | -26.6 | 19.5
Nc1ccc2cc(-c3ccccc3)oc2c1 + chlorine, ClCl ⇌ Nc1ccc2cc(-c3ccc(Cl)cc3)oc2c1 + hydrogen chloride, Cl: chlorination of the aromatic ring | -29.5 | -28.8 | 21.1
Nc1ccc2cc(-c3ccccc3)oc2c1 + nitric acid, O[N+](=O)[O-] ⇌ Nc1ccc2c([N+](=O)[O-])c(-c3ccccc3)oc2c1 + water, O: nitration of the aromatic ring with nitric acid | -25.5 | -23.9 | 17.5
Nc1ccc2cc(-c3ccccc3)oc2c1 + chlorine, ClCl ⇌ Nc1ccc2cc(-c3cccc(Cl)c3)oc2c1 + hydrogen chloride, Cl: chlorination of the aromatic ring | -29.4 | -28.8 | 21.1